# Geometry and vibrations of Nc1ccc2cnc(CN[C@@H]3CCCc4n[nH]nc4C3)cc2c1, C17H20N6, calculated (gas phase, Å, at the energy minimum)

43
C17H20N6
H 2.8844 1.1156 3.9723
C -0.7397 -2.6143 -2.8103
C -2.0080 -0.6770 0.1098
H -2.8716 1.4149 -2.2451
C 1.4816 2.6479 1.7811
N 1.6844 3.7001 0.9867
C 2.7293 2.0728 2.0840
N 3.0002 3.7279 0.8480
N -2.5267 0.4393 -0.4816
C -1.8761 -0.4629 -2.6217
H 2.2644 -0.5579 1.4997
H -1.6174 -1.5737 2.0121
H 0.4782 -4.0967 -4.5444
H 3.4561 4.4183 0.2817
H 0.1757 -3.1536 -5.8884
H -2.0972 1.2917 1.8664
C -1.8166 -0.3348 -4.0290
C -1.3349 -1.6165 -2.0105
C 0.6691 -0.1700 2.8996
H 2.5328 -1.1916 3.1113
C -2.4545 0.5227 -1.7887
N -0.1636 -3.4678 -4.9956
H -0.3276 -3.4982 -2.3392
H 0.1048 0.5034 0.9372
C -0.6887 -2.4729 -4.1808
C -1.4187 -1.6917 -0.5982
N 3.6805 2.7790 1.4720
H -0.0410 2.4478 3.2643
H -2.2336 0.5468 -4.4980
C -1.2416 -1.3143 -4.7897
C 0.1191 2.2246 2.2058
H -1.2055 -1.2217 -5.8674
C 3.0270 0.8739 2.9151
H 0.5517 0.1883 3.9266
C 2.1517 -0.3283 2.5627
H -1.0128 -2.5506 -0.0782
C -0.1525 0.7383 1.9818
C -2.1145 -0.6887 1.6156
H 0.2158 -1.1622 2.8737
N -1.5751 0.5107 2.2469
H -3.1673 -0.7584 1.8931
H -0.6013 2.8134 1.6360
H 4.0796 0.6263 2.7834

Harmonic vibrations (cm^-1): 13, 14, 25, 65, 87, 110, 130, 138, 204, 233, 250, 269, 284, 288, 316, 324, 333, 352, 383, 395, 420, 442, 444, 463, 471, 485, 493, 514, 551, 571, 633, 647, 651, 683, 714, 730, 736, 774, 782, 790, 804, 823, 830, 842, 847, 869, 894, 907, 939, 950, 957, 969, 975, 978, 996, 1000, 1066, 1087, 1101, 1111, 1133, 1147, 1156, 1164, 1185, 1186, 1195, 1199, 1240, 1247, 1256, 1258, 1271, 1290, 1303, 1310, 1319, 1343, 1353, 1358, 1367, 1387, 1394, 1398, 1405, 1414, 1432, 1468, 1476, 1482, 1484, 1486, 1488, 1492, 1497, 1528, 1544, 1553, 1569, 1622, 1644, 1664, 1682, 2944, 3023, 3026, 3029, 3030, 3051, 3074, 3077, 3086, 3098, 3100, 3141, 3167, 3170, 3173, 3190, 3509, 3576, 3682, 3690
Zero-point energy: 9.818 eV
Entropy at 298.15 K (vibrations below 60 cm^-1 counted as 60): 583.5 J/(mol K)
Rotational constants (GHz): 0.407, 0.134, 0.125